Reaction thermochemistry (calculated, gas phase, 298.15 K, ±1.8 to 4 kJ/mol):

{"reaction": "SCC=CCc1ccccc1 + C ⇌ CC=CCc1ccccc1 + CS", "type": "exchange of groups with methane", "heat_of_reaction_kj_per_mol": 15.8, "gibbs_energy_of_reaction_kj_per_mol": 5.7}
{"reaction": "C=CC(F)OC=CS + [H][H] ⇌ CCC(F)OC=CS", "type": "hydrogenation of the C=C bond", "heat_of_reaction_kj_per_mol": -139.1, "gibbs_energy_of_reaction_kj_per_mol": -102.6}
{"reaction": "O=CCO + CO ⇌ COC(O)CO", "type": "addition of methanol to the carbonyl group", "heat_of_reaction_kj_per_mol": -54.4, "gibbs_energy_of_reaction_kj_per_mol": -1.6}
{"reaction": "CC(=O)C(N)C(=O)NCN + [H][H] ⇌ CC(O)C(N)C(=O)NCN", "type": "hydrogenation of the C=O bond", "heat_of_reaction_kj_per_mol": -64.2, "gibbs_energy_of_reaction_kj_per_mol": -24.4}
{"reaction": "C[Si](C)(C)n1nccn1 + ClCl ⇌ C[Si](C)(C)n1ncc(Cl)n1 + Cl", "type": "chlorination of the aromatic ring", "heat_of_reaction_kj_per_mol": -111.3, "gibbs_energy_of_reaction_kj_per_mol": -109.2}
{"reaction": "C=CC(O)CC=O + Br ⇌ O=CCC(O)CCBr", "type": "addition of hydrogen bromide to the C=C bond", "heat_of_reaction_kj_per_mol": -71.6, "gibbs_energy_of_reaction_kj_per_mol": -26.9}
{"reaction": "CSc1ccnc(C(C)C)c1 + ClCl ⇌ CSc1ccnc(C(C)C)c1Cl + Cl", "type": "chlorination of the aromatic ring", "heat_of_reaction_kj_per_mol": -105.2, "gibbs_energy_of_reaction_kj_per_mol": -103.5}
{"reaction": "Fc1cnccc1Cl + ClCl ⇌ Fc1c(Cl)ccnc1Cl + Cl", "type": "chlorination of the aromatic ring", "heat_of_reaction_kj_per_mol": -117.7, "gibbs_energy_of_reaction_kj_per_mol": -115.6}
{"reaction": "C=CC(OC(=O)Cc1ccccc1)C(=O)OC + BrBr ⇌ COC(=O)C(OC(=O)Cc1ccccc1)C(Br)CBr", "type": "addition of bromine to the C=C bond", "heat_of_reaction_kj_per_mol": -122.4, "gibbs_energy_of_reaction_kj_per_mol": -71.2}
{"reaction": "CC(C)(C)C1CC(CO)CCC1O ⇌ C=C1CCC(O)C(C(C)(C)C)C1 + O", "type": "loss of water", "heat_of_reaction_kj_per_mol": 27.8, "gibbs_energy_of_reaction_kj_per_mol": -18.3}
{"reaction": "C=CNC(C=C)c1ccc(Cl)cc1 + Br ⇌ C=CNC(CCBr)c1ccc(Cl)cc1", "type": "addition of hydrogen bromide to the C=C bond", "heat_of_reaction_kj_per_mol": -75.0, "gibbs_energy_of_reaction_kj_per_mol": -28.8}
{"reaction": "CC(=O)NCC(=O)CC(C)(C)C + C#N ⇌ CC(=O)NCC(O)(C#N)CC(C)(C)C", "type": "addition of hydrogen cyanide to the carbonyl group", "heat_of_reaction_kj_per_mol": -46.2, "gibbs_energy_of_reaction_kj_per_mol": 5.7}